# Geometry (calculated, isolated molecules, Å, at the energy minimum)

28
C13H14O
H 3.113 -1.462 -2.167
H -4.010 -2.462 2.749
C 1.069 0.050 0.084
H 3.266 0.736 -1.080
C -3.720 -1.438 2.986
H 3.257 2.067 -3.379
H 1.941 0.176 0.720
H -1.449 -0.433 -0.945
C 2.459 1.926 -2.662
C 2.511 0.649 -1.873
C 2.973 -0.521 -2.727
C 1.210 0.271 -1.228
C -1.271 -0.836 2.882
H -3.562 -1.374 4.061
H 0.703 2.743 -1.822
O 3.168 -0.472 -3.915
C -0.129 -0.486 2.169
H 0.366 0.173 -1.901
H 0.803 -0.329 2.696
C 1.519 2.858 -2.523
H -4.557 -0.791 2.727
C -0.162 -0.332 0.783
C -1.382 -0.544 0.129
H -3.448 -1.049 0.314
H -1.218 -0.946 3.957
H 1.548 3.765 -3.109
C -2.483 -1.046 2.232
C -2.516 -0.893 0.842
SMILES: C=C[C@H](C=O)/C=C/c1ccc(C)cc1

27
C12H13NO
C 1.384 -0.651 -0.205
C -2.708 0.068 1.315
H -1.045 -1.220 1.008
N -4.508 1.652 1.676
C -0.612 0.776 0.320
H 0.956 -1.830 -2.478
H -4.946 2.451 1.250
H 3.621 -0.450 1.338
H -3.312 -0.713 1.759
C -1.422 -0.214 0.889
C 0.751 0.527 -0.153
H 3.957 -2.189 -1.954
C 3.663 -1.183 0.511
C 2.797 -0.817 -0.683
H -0.545 2.847 -0.230
C -1.149 2.060 0.204
C -2.437 2.353 0.627
C -3.237 1.358 1.188
H 3.161 0.168 -1.001
H -2.824 3.359 0.528
C 1.967 -2.194 -2.606
C 2.957 -1.800 -1.809
H -5.133 0.865 1.717
H 0.889 -1.561 0.116
O 4.340 -2.176 0.596
H 1.283 1.406 -0.509
H 2.148 -2.891 -3.411
SMILES: C=C[C@H](C=O)/C=C/c1ccc(N)cc1

27
C12H13NO
H -1.863 -3.332 -0.527
H 1.643 2.798 -3.558
C 0.294 1.518 -1.764
H -3.880 -2.022 -0.209
H 2.641 3.336 -0.140
C 1.851 2.614 -0.301
O -0.171 -4.448 1.060
H -1.025 0.110 -0.855
H 2.727 3.554 -2.548
N 1.788 3.208 -2.652
C -2.951 -1.721 0.253
C -0.501 -2.083 0.660
C -0.547 -1.096 1.793
C -0.198 0.787 -0.693
C -1.840 -2.433 0.075
C 0.242 -3.318 1.137
H 1.762 2.042 1.754
H -0.187 0.738 2.688
H 0.139 -1.669 -0.130
C 1.333 2.433 -1.586
H -0.143 1.393 -2.747
C 0.332 0.942 0.592
C 1.349 1.885 0.765
C -0.157 0.186 1.754
H -2.960 -0.829 0.865
H -0.911 -1.486 2.737
H 1.233 -3.107 1.577
SMILES: C=C[C@H](C=O)/C=C\c1ccc(N)cc1

19
C6H11NO
H 1.394 -1.576 -0.496
H 0.963 -1.378 -2.198
H -1.737 0.926 -1.661
C -0.231 0.318 0.423
H -0.076 1.433 -2.014
C 1.159 -0.278 2.414
H -0.237 -1.581 1.535
H 1.789 -0.065 -1.334
H 0.389 1.227 0.413
N -0.268 -0.352 -0.870
H -0.787 0.038 -2.851
C 1.042 -0.867 -1.240
H 1.443 -0.965 3.198
H -2.398 -0.070 0.665
C -1.646 0.730 0.795
C 0.242 -0.608 1.506
C -0.739 0.563 -1.900
H 1.645 0.688 2.394
O -1.946 1.816 1.220
SMILES: C=C[C@H](C=O)N(C)C

22
C10H10O2
H 0.317 -4.083 -1.896
H 0.117 3.751 0.659
C 0.011 -0.738 -1.373
C -0.018 1.641 0.118
C 0.434 -1.906 0.701
C 0.476 -3.109 0.017
H 0.659 -4.023 0.563
H 0.582 -1.858 1.770
O -1.777 2.461 -1.301
C 0.198 2.762 1.092
H -0.172 0.165 -1.935
H 0.515 1.608 2.821
C 0.054 -1.960 -2.046
C -1.453 1.753 -0.383
C 0.202 -0.719 0.005
O 0.182 0.412 0.777
H 0.574 3.448 3.035
H 0.659 1.754 -0.733
C 0.285 -3.144 -1.364
C 0.438 2.594 2.389
H -2.183 1.162 0.199
H -0.097 -1.972 -3.116
SMILES: C=C[C@H](C=O)Oc1ccccc1